**Bond dissociation enthalpies (calculated, isolated molecules, 298.15 K, from a machine-learned potential, ±0.5 kcal/mol)**

Nc1nc(C(=O)O)co1:

bond: radicals formed | bond dissociation enthalpy (kcal/mol)
- N-H: [NH]c1nc(C(=O)O)co1 + [H] | 91.3
- C-O: Nc1nc([C]=O)co1 + [OH] | 110.0
- O-H: Nc1nc(C([O])=O)co1 + [H] | 111.1
- C-C: Nc1n[c]co1 + O=[C]O | 112.3
- C-N: [NH2] + O=C(O)c1co[c]n1 | 117.3
- C-H: Nc1nc(C(=O)O)[c]o1 + [H] | 123.7

Nc1nc(C2CC2)co1:

- N-H: [NH]c1nc(C2CC2)co1 + [H] | 87.0
- C-H: Nc1nc([C]2CC2)co1 + [H] | 100.1
- C-H: Nc1nc(C2[CH]C2)co1 + [H] | 108.9
- C-N: [NH2] + [c]1nc(C2CC2)co1 | 114.8
- C-C: Nc1n[c]co1 + [CH]1CC1 | 121.1
- C-H: Nc1nc(C2CC2)[c]o1 + [H] | 122.1

Nc1nc(C=O)co1:

- N-H: [NH]c1nc(C=O)co1 + [H] | 90.6
- C-H: Nc1nc([C]=O)co1 + [H] | 91.6
- C-C: Nc1n[c]co1 + [CH]=O | 104.7
- C-N: [NH2] + O=Cc1co[c]n1 | 116.3
- C-H: Nc1nc(C=O)[c]o1 + [H] | 122.8

Nc1nc(CO)co1:

- C-O: [CH2]c1coc(N)n1 + [OH] | 81.8
- C-H: Nc1nc([CH]O)co1 + [H] | 82.3
- N-H: [NH]c1nc(CO)co1 + [H] | 88.9
- O-H: Nc1nc(C[O])co1 + [H] | 106.0
- C-C: Nc1n[c]co1 + [CH2]O | 107.6
- C-N: [NH2] + OCc1co[c]n1 | 115.6
- C-H: Nc1nc(CO)[c]o1 + [H] | 122.3

Nc1nc(Cl)co1:

- N-H: [NH]c1nc(Cl)co1 + [H] | 88.4
- C-Cl: Nc1n[c]co1 + [Cl] | 100.5
- C-N: [NH2] + Clc1co[c]n1 | 116.3
- C-H: Nc1nc(Cl)[c]o1 + [H] | 123.6

Nc1nc(O)co1:

- O-H: Nc1nc([O])co1 + [H] | 77.9
- N-H: [NH]c1nc(O)co1 + [H] | 84.4
- C-H: Nc1nc(O)[c]o1 + [H] | 115.6
- C-N: [NH2] + Oc1co[c]n1 | 115.7
- C-O: Nc1n[c]co1 + [OH] | 117.9

Nc1nc([N+](=O)[O-])co1:

- C-N: Nc1n[c]co1 + O=[N+][O-] | 75.0
- N-H: [NH]c1nc([N+](=O)[O-])co1 + [H] | 92.0
- C-N: [NH2] + O=[N+]([O-])c1co[c]n1 | 118.1
- C-H: Nc1nc([N+](=O)[O-])[c]o1 + [H] | 124.3